Proton affinities of c1ccc(CN2CCOCC2)cc1, computed (isolated molecules, 298.15 K, machine-learned potential, ±0.6 kcal/mol)

{"ion_formed": "c1ccc(C[NH+]2CCOCC2)cc1", "atom": "N", "proton_affinity_kcal_per_mol": 229.7}
{"ion_formed": "c1ccc(CN2CC[OH+]CC2)cc1", "atom": "O", "proton_affinity_kcal_per_mol": 197.6}